## Conformers (computed, isolated molecules, atoms numbered as in the SMILES, hydrogens last, ±0.4 kJ/mol)

### c1nnc2c(n1)CC[C@@H]1OCCC[C@@H]21

conformer: shape, relative energy (kJ/mol)
- 1: C8 on C9 equatorial; C4 on C14 equatorial, 0.00
- 2: differs in other angles, 25.16

### C#C/C=C/C(=C)C(N)=O

- 1: C3-C4-C5-C6 177°; C4-C5-C7-N8 -141°; C5-C7-N8-H15 18°, 0.00
- 2: C3-C4-C5-C6 -164°; C4-C5-C7-N8 33°; C5-C7-N8-H15 14°, 3.29
- 3: C3-C4-C5-C6 42°; C4-C5-C7-N8 12°; C5-C7-N8-H15 172°, 5.18
- 4: C3-C4-C5-C6 32°; C4-C5-C7-N8 152°; C5-C7-N8-H15 -173°, 5.76
- 5: C3-C4-C5-C6 24°; C4-C5-C7-N8 -159°; C5-C7-N8-H15 23°, 8.10

### C#C/C=C\C(=C)C(N)=O

- 1: C3-C4-C5-C6 27°; C4-C5-C7-N8 153°; C5-C7-N8-H15 -21°, 0.00
- 2: C3-C4-C5-C6 140°; C4-C5-C7-N8 -30°; C5-C7-N8-H15 172°, 5.39

### COC[C@H]1C=C[C@@H](P(C)C)C=C1

- 1: C1-O2-C3-C4 178°; O2-C3-C4-C5 173°; C6-C7-P8-C9 176°, 0.00
- 2: C1-O2-C3-C4 -178°; O2-C3-C4-C5 62°; C6-C7-P8-C9 74°, 0.28
- 3: C1-O2-C3-C4 179°; O2-C3-C4-C5 174°; C6-C7-P8-C9 -169°, 2.66
- 4: C1-O2-C3-C4 -180°; O2-C3-C4-C5 -63°; C6-C7-P8-C9 48°, 3.35
- 5: C1-O2-C3-C4 80°; O2-C3-C4-C5 60°; C6-C7-P8-C9 51°, 5.40

### COC[C@H]1C=C[C@H](P(C)C)C=C1

- 1: C1-O2-C3-C4 178°; O2-C3-C4-C5 172°; C6-C7-P8-C9 -72°, 0.00
- 2: C1-O2-C3-C4 -179°; O2-C3-C4-C5 63°; C6-C7-P8-C9 -72°, 0.23
- 3: C1-O2-C3-C4 -179°; O2-C3-C4-C5 -63°; C6-C7-P8-C9 48°, 5.08
- 4: C1-O2-C3-C4 176°; O2-C3-C4-C5 173°; C6-C7-P8-C9 168°, 5.08
- 5: C1-O2-C3-C4 77°; O2-C3-C4-C5 59°; C6-C7-P8-C9 -71°, 5.10

### Cc1cccc(/C=C/[SiH3])c1

- 1: C5-C6-C7-C8 180°, 0.00
- 2: C5-C6-C7-C8 0°, 0.07